# Geometry and vibrations, computed (isolated molecules, Å, at the energy minimum)

## C[C@@H](CF)[C@@H]1NCS[C@H](N)[C@@H]1S/C=N/O, C8H16FN3OS2

Frequencies (harmonic, cm-1): 23, 56, 59, 82, 113, 119, 145, 167, 172, 193, 222, 228, 282, 296, 308, 312, 328, 353, 396, 401, 420, 445, 466, 522, 560, 577, 666, 686, 687, 788, 822, 852, 889, 898, 908, 926, 957, 961, 963, 993, 1002, 1028, 1076, 1112, 1134, 1158, 1170, 1175, 1214, 1219, 1252, 1258, 1265, 1277, 1293, 1310, 1317, 1354, 1366, 1398, 1402, 1410, 1412, 1432, 1476, 1501, 1504, 1508, 1517, 1639, 1651, 3010, 3023, 3045, 3047, 3059, 3068, 3080, 3112, 3117, 3130, 3137, 3144, 3488, 3494, 3585, 3837
Zero-point energy: 159.3 kcal/mol
Entropy at 298.15 K (vibrations below 60 cm^-1 counted as 60): 545.7 J/(mol K)
Rotational constants (GHz): 0.487, 0.419, 0.263

31
C[C@@H](CF)[C@@H]1NCS[C@H](N)[C@@H]1S/C=N/O
N 0.8912 -1.1065 1.5305
H 0.7299 -1.3515 -1.1246
C 1.2539 0.6013 -1.8626
S -1.8695 -0.7222 0.0130
H -2.5552 -1.3956 -4.3511
H -2.2418 0.7859 -1.9098
S -1.1056 -0.0748 3.1398
H 1.7491 1.5088 -1.5176
H 1.3003 0.0761 3.1724
H 0.2813 -1.8700 1.2548
O -2.5303 -0.6243 -3.7799
H 1.4236 0.7844 0.9147
C 1.3191 -0.4876 -0.7954
C -1.0663 1.1891 1.8138
H 0.2327 0.8483 -2.1424
N -2.2098 -1.1843 -2.5338
H 2.8328 -1.7450 0.1118
C -2.1123 -0.2643 -1.6570
H 3.1321 -1.3295 -1.6003
H -0.3013 1.9213 2.0822
C -0.6514 0.5572 0.4880
H -3.0569 1.2116 1.4576
H 1.7631 0.2676 -2.7661
H -0.7025 1.3473 -0.2619
N -2.3240 1.8758 1.6781
H -2.5722 2.3373 2.5431
H 0.7095 -1.5459 3.5564
C 0.7744 -0.0251 0.5602
C 2.7476 -0.9713 -0.6455
C 0.5976 -0.7035 2.8783
F 3.5610 0.0894 -0.2465

## C[C@@H](CF)[C@@H]1NCS[C@H](N)[C@H]1S/C=N/O, C8H16FN3OS2

Frequencies (harmonic, cm-1): 31, 48, 61, 86, 116, 132, 141, 171, 194, 217, 226, 244, 258, 274, 294, 311, 321, 340, 371, 388, 392, 406, 453, 497, 525, 555, 690, 703, 731, 798, 819, 821, 870, 886, 908, 923, 965, 967, 984, 993, 1030, 1049, 1077, 1100, 1116, 1158, 1171, 1189, 1198, 1210, 1212, 1258, 1266, 1292, 1308, 1326, 1351, 1367, 1385, 1389, 1401, 1405, 1412, 1430, 1474, 1498, 1507, 1515, 1529, 1633, 1657, 2990, 3034, 3044, 3047, 3054, 3066, 3090, 3114, 3118, 3123, 3133, 3146, 3493, 3534, 3580, 3838
Zero-point energy: 159.3 kcal/mol
Entropy at 298.15 K (vibrations below 60 cm^-1 counted as 60): 544.9 J/(mol K)
Rotational constants (GHz): 0.524, 0.420, 0.298

31
C[C@@H](CF)[C@@H]1NCS[C@H](N)[C@H]1S/C=N/O
C -0.8147 0.7192 0.3388
C -0.2006 1.8254 -0.5396
H -0.5686 1.6678 -1.5558
C 1.3069 1.7384 -0.6605
H 1.6353 0.7969 -1.0992
H 1.6861 2.5642 -1.2620
O 2.8470 -2.6135 -2.3169
H -2.0942 -1.7737 0.6177
C -1.2656 0.1371 2.6497
H -0.8857 -3.4280 -0.4395
F 1.9149 1.8356 0.5953
H 0.4436 -3.1935 0.4738
C -0.6400 3.2106 -0.0788
H 0.8477 -2.0007 -3.3967
C -1.0150 -1.8204 0.7882
H -1.9001 0.7513 0.1764
H 3.5243 -2.7532 -1.6511
H -2.3388 0.1636 2.4537
H -1.0969 0.4532 3.6764
H -0.2002 3.4638 0.8817
H 0.3848 1.0844 1.9440
S -0.7128 -1.5980 2.5638
C -0.3324 -0.7056 -0.0249
N 1.8045 -2.0323 -1.5691
H 0.7454 -0.7856 0.1204
H -1.7230 3.2542 0.0308
H -0.3401 3.9600 -0.8113
S -0.6553 -1.0210 -1.7995
N -0.5690 -3.1623 0.4843
N -0.6066 1.0331 1.7448
C 0.8188 -1.7712 -2.3349

## C[C@@H](CF)ONc1nnnn1C(=O)O, C5H8FN5O3

Frequencies (harmonic, cm-1): 37, 40, 49, 102, 114, 144, 160, 210, 222, 258, 289, 317, 359, 412, 445, 540, 604, 636, 656, 679, 688, 741, 747, 774, 828, 882, 922, 951, 994, 1010, 1081, 1102, 1116, 1150, 1165, 1196, 1206, 1284, 1292, 1354, 1372, 1378, 1386, 1412, 1433, 1444, 1494, 1508, 1513, 1532, 1610, 1872, 3047, 3060, 3066, 3122, 3142, 3156, 3551, 3673
Zero-point energy: 100.8 kcal/mol
Entropy at 298.15 K (vibrations below 60 cm^-1 counted as 60): 481.2 J/(mol K)
Rotational constants (GHz): 1.364, 0.376, 0.308

22
C[C@@H](CF)ONc1nnnn1C(=O)O
N -1.3130 -1.2113 1.8637
C -1.8146 -0.3973 2.9002
N -0.5035 -1.9584 -0.0074
H 1.4990 -0.4048 -1.0942
H 2.9556 1.5321 -1.1717
N -0.3587 0.4077 0.3766
C 1.0816 0.5416 -1.4481
H 0.4078 -0.2851 -3.3030
O -1.7338 0.7936 2.8443
N -1.4435 -2.5748 1.8732
H 0.5419 1.4835 -3.2961
H -2.3082 -2.0342 3.6804
H -0.9028 1.1296 0.8315
C 1.9131 1.6656 -0.8816
C 0.9991 0.5579 -2.9556
O -2.3585 -1.0864 3.8859
O -0.2850 0.6269 -1.0030
F 1.4807 2.8852 -1.3725
H 1.8382 1.6961 0.2040
N -0.9636 -2.9866 0.7665
C -0.7307 -0.8669 0.6871
H 1.9988 0.4862 -3.3801

## C[C@@H](CF)c1c(OC(F)(F)F)oc(N(CNO)B(O)O)c1B(O)O, C9H14B2F4N2O7

Frequencies (harmonic, cm-1): 5, 27, 39, 42, 50, 56, 68, 77, 86, 91, 99, 109, 119, 142, 151, 176, 212, 214, 228, 253, 278, 296, 302, 308, 330, 348, 356, 392, 401, 437, 462, 464, 480, 495, 531, 544, 552, 568, 610, 614, 638, 653, 663, 679, 686, 702, 715, 764, 775, 830, 889, 908, 919, 941, 958, 1004, 1006, 1028, 1034, 1052, 1058, 1062, 1082, 1100, 1127, 1157, 1168, 1193, 1208, 1229, 1242, 1268, 1282, 1291, 1316, 1328, 1344, 1366, 1384, 1386, 1401, 1410, 1422, 1438, 1446, 1455, 1479, 1504, 1505, 1519, 1521, 1526, 1614, 1682, 3047, 3052, 3056, 3064, 3119, 3129, 3136, 3147, 3473, 3792, 3837, 3847, 3850, 3879
Zero-point energy: 172.7 kcal/mol
Entropy at 298.15 K (vibrations below 60 cm^-1 counted as 60): 709.3 J/(mol K)
Rotational constants (GHz): 0.273, 0.177, 0.129

38
C[C@@H](CF)c1c(OC(F)(F)F)oc(N(CNO)B(O)O)c1B(O)O
C 3.5630 1.2402 0.0732
N -1.4561 2.7965 -2.4049
H 0.9955 -2.9099 1.9078
H 2.5238 -2.2986 1.2133
C 1.4151 -0.8309 2.3462
H -2.0141 -0.5288 -4.6237
N -1.4209 0.5297 -1.6444
H -0.4229 -1.2906 3.4007
F 3.4196 1.2022 -1.2444
F 4.4758 2.1330 0.3855
O 0.5717 1.2128 -0.6095
F 2.5502 -2.7437 3.1707
B -1.3224 -0.2856 -2.8306
B -1.5477 -1.6033 0.6614
H -0.0335 -1.5736 -2.1143
C -0.4954 0.3677 -0.6153
O -1.3525 -2.5924 1.5764
C 0.4997 -0.7385 3.5644
C -2.1852 1.7709 -1.6637
O -2.3450 3.9251 -2.4643
O -0.5281 -1.3865 -2.9149
O 2.4110 1.6012 0.7053
F 3.9823 0.0397 0.4643
H -3.1623 1.5769 -2.1099
H 1.0019 -1.1570 4.4342
H 2.3238 -0.2618 2.5545
C 0.8042 -0.2285 1.1154
H -2.7629 -0.8563 -0.6493
C -0.4296 -0.5442 0.4044
O -2.0975 0.0828 -3.8904
H -1.8113 4.6289 -2.0897
H -2.1179 -3.1698 1.6319
O -2.7288 -1.5794 -0.0158
C 1.3252 0.8221 0.4446
C 1.8521 -2.2593 2.0708
H -1.4144 2.4829 -3.3707
H 0.2542 0.3013 3.7750
H -2.3208 2.1247 -0.6441

## C[C@@H](CN(C#N)[Si](C)(C)C)O[C@@H]1O[C@@H](C(N)=O)[C@@H](P(C)C)[C@H]1N, C14H29N4O3PSi

Frequencies (harmonic, cm-1): 16, 19, 30, 41, 54, 70, 72, 81, 98, 115, 120, 128, 134, 152, 157, 178, 188, 194, 199, 200, 204, 206, 217, 221, 230, 239, 242, 251, 270, 285, 292, 317, 322, 339, 346, 362, 412, 459, 488, 497, 516, 524, 555, 562, 622, 638, 646, 680, 683, 693, 700, 702, 712, 732, 747, 772, 782, 787, 833, 839, 867, 870, 871, 875, 878, 883, 919, 925, 945, 948, 966, 974, 988, 1035, 1044, 1065, 1085, 1122, 1142, 1147, 1153, 1165, 1173, 1201, 1220, 1228, 1290, 1296, 1298, 1303, 1308, 1317, 1323, 1331, 1335, 1347, 1356, 1372, 1389, 1399, 1404, 1413, 1419, 1435, 1454, 1458, 1460, 1466, 1467, 1469, 1470, 1476, 1476, 1485, 1489, 1495, 1506, 1644, 1651, 1755, 2254, 3020, 3022, 3024, 3027, 3030, 3033, 3036, 3042, 3059, 3076, 3089, 3104, 3106, 3109, 3110, 3111, 3113, 3116, 3117, 3120, 3123, 3123, 3124, 3138, 3138, 3474, 3507, 3559, 3682
Zero-point energy: 273.1 kcal/mol
Entropy at 298.15 K (vibrations below 60 cm^-1 counted as 60): 770.5 J/(mol K)
Rotational constants (GHz): 0.410, 0.121, 0.119

52
C[C@@H](CN(C#N)[Si](C)(C)C)O[C@@H]1O[C@@H](C(N)=O)[C@@H](P(C)C)[C@H]1N
H 5.6300 0.2367 0.5722
H -5.2019 -2.6405 1.1500
O 0.1706 0.1137 1.3030
O -0.8986 1.4241 -0.3048
H 3.4551 1.0236 -3.0785
C 2.5288 -0.2275 1.5388
H -1.2588 -1.7014 0.5165
H -0.9578 -1.8472 -1.7730
H 4.6430 1.6680 0.2401
H 2.2436 2.0833 3.0197
C -5.3018 0.4020 1.2312
H 5.8097 1.1083 -0.9479
C 4.5668 -1.7913 -1.8396
H -2.4710 2.1474 0.8324
H -3.3139 1.7522 -3.1404
Si 3.8171 -0.3001 -1.0335
C 1.4025 0.7968 1.5044
H -3.8772 -1.9706 2.1227
H 5.1824 -2.3511 -1.1353
H -6.3223 0.0221 1.2665
H -3.5333 -2.8902 0.6436
C 2.8188 0.6740 -2.2633
H -5.3223 1.4201 0.8460
P -4.3195 -0.6464 0.0935
H -2.0348 0.8096 -2.4401
H 2.3443 1.5461 -1.8116
N 1.2056 -2.7437 -0.4243
H 1.5640 1.5005 0.6818
H 2.0334 0.0559 -2.7024
C 5.0847 0.7750 -0.2033
C 1.3153 1.5509 2.8138
H -2.5651 -1.5707 -1.6739
H -2.5035 -0.0324 1.5695
H 0.4487 0.0046 -0.7383
C -1.4743 -0.8305 -0.1026
C -2.2915 1.4366 0.0273
N 2.7575 -0.9101 0.2543
H -4.8861 0.3956 2.2406
O -4.1272 2.5977 -0.9445
N -1.6540 -1.1553 -1.5174
N -2.6832 1.5827 -2.3772
H 5.1929 -1.4979 -2.6834
H 3.7920 -2.4609 -2.2147
C 1.9208 -1.8944 -0.0709
C -2.6256 -0.0020 0.4834
C -4.2163 -2.1781 1.1061
H 1.1197 0.8581 3.6318
C -3.1251 1.9319 -1.1521
H 3.4612 0.2589 1.8212
H 2.2936 -0.9760 2.2963
C -0.3379 0.1715 -0.0038
H 0.5008 2.2701 2.7697